Reaction energies (calculated, gas phase, 298.15 K, ±0.7 kcal/mol)

reaction,ΔH (kcal/mol),ΔG (kcal/mol)
C=COC(C=CC=O)C(=O)OC + hydrogen cyanide (C#N) → C=COC(C=CC(O)C#N)C(=O)OC,-8.2,2.8
C=COC(C=CC=O)C(=O)OC + water (O) → COC(=O)C(C=CC=O)OCCO,-6.3,4.5
C=COC(C=CC=O)C(=O)OC + water (O) → C=COC(C=CC=O)C(=O)O + methanol (CO),6.5,5.4
C=COC(C=CC=O)C(=O)OC + hydrogen ([H][H]) → C=COC(CCC=O)C(=O)OC,-30.0,-20.7